# Calculated electron affinities of radicals (gas phase, 298.15 K, ±0.02 eV)

radical: anion; electron affinity (eV)
[NH]c1cccc(N)n1: [NH-]c1cccc(N)n1; 1.884